Computed electron affinities of radicals (gas phase, 298.15 K, from a machine-learned potential, ±0.6 kcal/mol):

radical: anion, electron affinity (kcal/mol)
[C]#CC1SCCCC1N: [C-]#CC1SCCCC1N, 76.7
C#CC1SCCCC1[NH]: C#CC1SCCCC1[NH-], 29.8
[C]#CC=CC1CCCC1: [C-]#CC=CC1CCCC1, 69.7
[C]#CCC(=O)C1([N+](=O)[O-])OCC(Cl)c2nc(C(C)=O)ccc21: [C-]#CCC(=O)C1([N+](=O)[O-])OCC(Cl)c2nc(C(C)=O)ccc21, 91.3
C#C[CH]C(=O)C1([N+](=O)[O-])OCC(Cl)c2nc(C(C)=O)ccc21: C#C[CH-]C(=O)C1([N+](=O)[O-])OCC(Cl)c2nc(C(C)=O)ccc21, 70.8
C#CCC(=O)C1([N+](=O)[O-])OCC(Cl)c2nc(C([CH2])=O)ccc21: C#CCC(=O)C1([N+](=O)[O-])OCC(Cl)c2nc(C([CH2-])=O)ccc21, 58.6
[C]#CCC(C)(C)c1cc(N(C)C)c2ccccc2c1O: [C-]#CCC(C)(C)c1cc(N(C)C)c2ccccc2c1O, 83.8
C#CCC(C)(C)c1cc(N(C)C)c2ccccc2c1[O]: C#CCC(C)(C)c1cc(N(C)C)c2ccccc2c1[O-], 51.6
[C]#CCC(C)(CN)n1nc(N)c([Si](C)(C)C)n1: [C-]#CCC(C)(CN)n1nc(N)c([Si](C)(C)C)n1, 74.4
C#CCC(C)(C[NH])n1nc(N)c([Si](C)(C)C)n1: C#CCC(C)(C[NH-])n1nc(N)c([Si](C)(C)C)n1, 31.2
C#CCC(C)(CN)n1nc([NH])c([Si](C)(C)C)n1: C#CCC(C)(CN)n1nc([NH-])c([Si](C)(C)C)n1, 44.8
[C]#CCC(C)C(Cc1nnsc1NCCl)C(C)(C)CCl: [C-]#CCC(C)C(Cc1nnsc1NCCl)C(C)(C)CCl, 95.3
[C]#CCC(C)c1cccc([Si](C)(C)C)n1: [C-]#CCC(C)c1cccc([Si](C)(C)C)n1, 71.5
[C]#CCC(Cc1ccn[nH]1)(C1CCCCC1C)N1CCSC1: [C-]#CCC(Cc1ccn[nH]1)(C1CCCCC1C)N1CCSC1, 87.6
C#CCC(CC1=CC=N[N]1)(C1CCCCC1C)N1CCSC1: C#CCC(Cc1ccn[n-]1)(C1CCCCC1C)N1CCSC1, 76.1
[C]#CCC1CCCCOC1: [C-]#CCC1CCCCOC1, 70.1
[C]#CCC1CNC1C: [C-]#CCC1CNC1C, 71.6
C#CCC1C[N]C1C: C#CCC1C[N-]C1C, 18.9